Enthalpies of isomers (computed, isolated molecules, 298.15 K)

C8H15NOS2 (±0.5 kcal/mol):

isomer: enthalpy above the lowest of these (kcal/mol)
CO[C@]12NCCC[C@H]1CSCS2: 0.0
C1CSC[C@H]2COCN[C@@H]2SC1: 6.6
CN(C)[C@H]1CCS[C@@H]2OC[C@@H]2S1: 31.1
C=C[C@H](S/C=C/[S@@](C)=O)N(C)C: 49.8

C7H13ClN2O2S (±0.2 kcal/mol):

CC(=O)N[C@H]1NCSC[C@]1(Cl)CO: 0.0
CC(=O)N[C@H]1NCSC[C@@]1(Cl)CO: 5.6

C8H14S (±0.19 kcal/mol):

C1C[C@H]2CCSC[C@@H]2C1: 0.0
C1C[C@H]2CCSC[C@H]2C1: 1.1

C9H11ClN6O3S (±0.3 kcal/mol):

O=C(N1C[C@H]1Cl)N1CC[C@@H]1S[C@@H](c1ncn[nH]1)[N+](=O)[O-]: 0.0
O=C(N1C[C@H]1Cl)N1CC[C@@H]1S[C@H](c1ncn[nH]1)[N+](=O)[O-]: 1.4
O=C(N1CC[C@H]1S[C@@H](c1ncn[nH]1)[N+](=O)[O-])N1C[C@H]1Cl: 2.3
O=C(N1CC[C@H]1S[C@H](c1ncn[nH]1)[N+](=O)[O-])N1C[C@H]1Cl: 4.5